## Computed bond dissociation enthalpy by substituent (isolated molecules, 298.15 K, from a machine-learned potential, ±0.5 kcal/mol)

substituent: molecule, product, bond dissociation enthalpy (kcal/mol)
dimethylamino: CN(C)c1ccc(Br)[nH]1, CN(C)C1=CC=C(Br)[N]1 + [H], 72.5
amino: Nc1ccc(Br)[nH]1, NC1=CC=C(Br)[N]1 + [H], 75.0
hydroxy: Oc1ccc(Br)[nH]1, OC1=CC=C(Br)[N]1 + [H], 76.4
methoxy: COc1ccc(Br)[nH]1, COC1=CC=C(Br)[N]1 + [H], 77.0
acetamido: CC(=O)Nc1ccc(Br)[nH]1, CC(=O)NC1=CC=C(Br)[N]1 + [H], 81.2
methylthio: CSc1ccc(Br)[nH]1, CSC1=CC=C(Br)[N]1 + [H], 81.3
fluoro: Fc1ccc(Br)[nH]1, FC1=CC=C(Br)[N]1 + [H], 81.8
mercapto: Sc1ccc(Br)[nH]1, SC1=CC=C(Br)[N]1 + [H], 83.5
phenyl: Brc1ccc(-c2ccccc2)[nH]1, BrC1=CC=C(c2ccccc2)[N]1 + [H], 83.8
cyclopropyl: Brc1ccc(C2CC2)[nH]1, BrC1=CC=C(C2CC2)[N]1 + [H], 83.9
acetoxy: CC(=O)Oc1ccc(Br)[nH]1, CC(=O)OC1=CC=C(Br)[N]1 + [H], 84.3
vinyl: C=Cc1ccc(Br)[nH]1, C=CC1=CC=C(Br)[N]1 + [H], 84.7
chloro: Clc1ccc(Br)[nH]1, ClC1=CC=C(Br)[N]1 + [H], 85.4
bromo: Brc1ccc(Br)[nH]1, BrC1=CC=C(Br)[N]1 + [H], 86.2
isopropyl: CC(C)c1ccc(Br)[nH]1, CC(C)C1=CC=C(Br)[N]1 + [H], 87.1
tert-butyl: CC(C)(C)c1ccc(Br)[nH]1, CC(C)(C)C1=CC=C(Br)[N]1 + [H], 87.1
ethyl: CCc1ccc(Br)[nH]1, CCC1=CC=C(Br)[N]1 + [H], 87.3
hydroxymethyl: OCc1ccc(Br)[nH]1, OCC1=CC=C(Br)[N]1 + [H], 87.4
benzyl: Brc1ccc(Cc2ccccc2)[nH]1, BrC1=CC=C(Cc2ccccc2)[N]1 + [H], 87.8
ethynyl: C#Cc1ccc(Br)[nH]1, C#CC1=CC=C(Br)[N]1 + [H], 88.5
aminomethyl: NCc1ccc(Br)[nH]1, NCC1=CC=C(Br)[N]1 + [H], 89.1
H: Brc1ccc[nH]1, BrC1=CC=C[N]1 + [H], 90.6
cyano: N#Cc1ccc(Br)[nH]1, N#CC1=CC=C(Br)[N]1 + [H], 91.8
trifluoromethyl: FC(F)(F)c1ccc(Br)[nH]1, FC(F)(F)C1=CC=C(Br)[N]1 + [H], 92.2
methylsulfonyl: CS(=O)(=O)c1ccc(Br)[nH]1, CS(=O)(=O)C1=CC=C(Br)[N]1 + [H], 93.3
acetyl: CC(=O)c1ccc(Br)[nH]1, CC(=O)C1=CC=C(Br)[N]1 + [H], 93.5
formyl: O=Cc1ccc(Br)[nH]1, O=CC1=CC=C(Br)[N]1 + [H], 94.2
nitro: O=[N+]([O-])c1ccc(Br)[nH]1, O=[N+]([O-])C1=CC=C(Br)[N]1 + [H], 94.8
methoxycarbonyl: COC(=O)c1ccc(Br)[nH]1, COC(=O)C1=CC=C(Br)[N]1 + [H], 95.6
carboxy: O=C(O)c1ccc(Br)[nH]1, O=C(O)C1=CC=C(Br)[N]1 + [H], 96.0

isopropenyl: C=CC(OC(=O)Cc1ccc(C)cc1)C(=C)C, [CH]=CC(OC(=O)Cc1ccc(C)cc1)C(=C)C + [H], 111.3
chloromethyl: C=CC(CCl)OC(=O)Cc1ccc(C)cc1, [CH]=CC(CCl)OC(=O)Cc1ccc(C)cc1 + [H], 111.7
acetamido: C=CC(NC(C)=O)OC(=O)Cc1ccc(C)cc1, [CH]=CC(NC(C)=O)OC(=O)Cc1ccc(C)cc1 + [H], 111.8
cyclobutyl: C=CC(OC(=O)Cc1ccc(C)cc1)C1CCC1, [CH]=CC(OC(=O)Cc1ccc(C)cc1)C1CCC1 + [H], 111.8
propynyl: C=CC(C#CC)OC(=O)Cc1ccc(C)cc1, [CH]=CC(C#CC)OC(=O)Cc1ccc(C)cc1 + [H], 111.9
H: C=CCOC(=O)Cc1ccc(C)cc1, [CH]=CCOC(=O)Cc1ccc(C)cc1 + [H], 112.6

4-cyanophenyl: N#Cc1ccc(C(O)Cc2ccc(F)cc2)cc1, N#Cc1ccc([CH]Cc2ccc(F)cc2)cc1 + [OH], 84.4
silyl: OC([SiH3])Cc1ccc(F)cc1, [OH] + Fc1ccc(C[CH][SiH3])cc1, 89.6
methoxycarbonyl: COC(=O)C(O)Cc1ccc(F)cc1, COC(=O)[CH]Cc1ccc(F)cc1 + [OH], 91.8
H: OCCc1ccc(F)cc1, [OH] + [CH2]Cc1ccc(F)cc1, 95.5
acetamido: CC(=O)NC(O)Cc1ccc(F)cc1, CC(=O)N[CH]Cc1ccc(F)cc1 + [OH], 95.6
fluoromethyl: OC(CF)Cc1ccc(F)cc1, [OH] + FC[CH]Cc1ccc(F)cc1, 96.7